# Calculated binding of pairs of molecules (isolated molecules, best geometry found, against the relaxed molecules far apart, ±0.004 eV)

pair: interaction energy (eV)
FCBr with CCl: -0.148
CC#CCC#N with CN: -0.207
C=C(C)/C=N/N with CS: -0.219
O[C@@H](F)S with NC=O: -0.533